Bond dissociation enthalpies of NC1Cc2nsnc2C1 (computed, isolated molecules, 298.15 K, ±2 kJ/mol):

bond	radicals formed	bond dissociation enthalpy (kJ/mol)
N-H	[NH]C1Cc2nsnc2C1 + hydrogen atom, [H]	421.3
C-H	N[C]1Cc2nsnc2C1 + hydrogen atom, [H]	375.3
C-H	NC1[CH]c2nsnc2C1 + hydrogen atom, [H]	369.6
C-N	amino radical, [NH2] + [CH]1Cc2nsnc2C1	351.9